Calculated geometry (gas phase, Å, at the energy minimum)

C=C(C)c1cccnc1C(F)F, C9H9F2N:

21
C=C(C)c1cccnc1C(F)F C9H9F2N
F 0.7030 1.9034 -1.5897
H -2.9745 -2.0337 -1.6548
H 3.0176 0.4644 1.3966
C 2.2211 -0.0383 0.8653
C -0.3533 -0.1722 -1.1884
C -1.0262 -1.0434 0.9175
H -0.1895 1.4555 2.3818
H 2.4710 -0.9269 0.3044
H 0.0553 0.7453 -3.0804
C 0.9769 0.4388 0.8948
H -2.7628 -2.3121 0.8096
H 0.1869 2.4230 0.9641
C -2.1800 -1.5436 -1.1083
H -0.8989 -1.1392 1.9875
C -0.1293 -0.2639 0.1895
C 0.5130 0.6564 -2.0987
N -1.3479 -0.7915 -1.8283
F 1.7439 0.0994 -2.2456
C -2.0608 -1.6971 0.2662
C 0.5887 1.6761 1.6490
H 1.4459 2.0995 2.1681

Rotational constants (GHz): 1.225, 0.921, 0.648

Cc1ccc(/C=C/C(=O)CS(C)(=O)=O)cc1, C12H14O3S:

30
Cc1ccc(/C=C/C(=O)CS(C)(=O)=O)cc1 C12H14O3S
C 4.1378 0.1596 -2.6975
H -5.0041 -1.3850 3.0536
H 1.6341 -0.4589 1.5687
C -3.4941 -1.0710 1.5586
H -5.6307 -1.2362 1.4100
C -0.9968 -0.0698 0.7126
O 2.8273 2.2713 -3.4637
H 5.0085 0.7905 -2.5470
H 4.1277 -0.2465 -3.7065
C -1.1142 -0.7760 1.9171
C -3.3775 -0.3636 0.3660
H -4.2554 -0.1986 -0.2445
H 1.8389 2.4356 -0.8758
C -2.1480 0.1327 -0.0505
H -4.8214 -2.7159 1.9197
C 2.7128 1.7882 -0.9206
O 3.8184 0.2712 0.5051
H 3.6166 2.3862 -0.8306
C 2.7363 0.7056 0.1471
H -2.0743 0.6760 -0.9836
C 1.4900 0.2043 0.7260
H -2.4146 -1.8020 3.2652
C -2.3417 -1.2636 2.3289
H 4.0961 -0.6350 -1.9593
H 0.1919 1.0712 -0.6705
S 2.6827 1.1476 -2.5873
C 0.2706 0.4586 0.2192
C -4.8126 -1.6293 2.0095
H -0.2448 -0.9353 2.5394
O 1.5405 0.2881 -2.7092

Rotational constants (GHz): 1.184, 0.192, 0.174

Cc1ccc(/C=C\C(=O)CS(C)(=O)=O)cc1, C12H14O3S:

30
Cc1ccc(/C=C\C(=O)CS(C)(=O)=O)cc1 C12H14O3S
H -2.4532 1.6080 0.4252
H 0.2130 -3.8275 -1.7339
H 1.0327 -4.7446 0.3593
H 2.6804 -4.1234 0.3488
C -1.3214 3.0857 2.6174
O -1.3812 0.4940 2.7769
C 0.4703 -2.8329 -1.3935
H -0.7017 2.6962 -2.7534
C 0.3700 -0.4354 -1.6989
H -0.0585 0.5920 -3.5537
S -0.7388 1.5324 2.0253
H -0.4950 -1.8689 -3.0468
C 1.1959 -2.6793 -0.2107
H 1.4055 0.7076 -0.1956
C 0.0714 -1.7302 -2.1349
O 0.6929 1.5834 1.9606
C -0.5156 1.9131 -2.0292
C -0.7750 2.3644 -0.6443
H 2.0835 -1.2387 1.1149
H -1.2522 0.3531 0.1002
H -0.9347 3.1672 3.6309
C 1.5205 -1.3873 0.2030
C -1.3837 1.4002 0.3620
H -0.9335 3.8699 1.9761
C -0.0929 0.7162 -2.4763
H -2.4078 3.0731 2.6267
C 1.1253 -0.2801 -0.5341
C 1.6449 -3.8729 0.5819
H 1.5860 -3.6740 1.6504
O -0.6471 3.5386 -0.3544

Rotational constants (GHz): 0.735, 0.349, 0.262

C=CCN/C=C/N, C5H10N2:

17
C=CCN/C=C/N C5H10N2
H 0.7635 0.9529 -0.4204
C -0.0121 3.2117 0.6272
H -0.2364 0.0235 1.7171
C -0.2969 0.8596 -0.1480
H -0.8471 0.6313 -1.0649
C -0.0758 -1.4988 0.4162
H 0.5505 -3.8362 -0.4011
H -0.4057 4.1278 1.0426
H 1.0389 3.1918 0.3692
H 1.4613 -3.3170 -1.6636
N 0.5791 -3.2032 -1.1873
N -0.5357 -0.2243 0.7856
C -0.7882 2.1479 0.4282
C 0.3550 -1.8608 -0.7977
H 0.4573 -1.1438 -1.5993
H -1.8372 2.1812 0.6982
H -0.1706 -2.2436 1.1979

Rotational constants (GHz): 10.466, 0.986, 0.937

CO[C@]1(C)CCS1, C5H10OS:

17
CO[C@]1(C)CCS1 C5H10OS
H -1.7078 1.3140 -0.8209
H 1.2490 -2.0119 1.9887
H -1.6439 -1.6894 -1.3730
H 0.5166 2.2600 -0.4423
H -2.1700 0.0342 0.3279
C -1.3661 -0.6724 -1.6343
H 0.3147 1.8859 1.2838
C -1.4774 0.3122 -0.4645
S 0.4586 -0.4846 -1.6814
H 1.7696 1.3705 0.4149
C 0.6938 1.5158 0.3297
H 1.9102 -1.4407 0.4422
H 1.9084 -0.3701 1.8703
O 0.0513 -0.7285 1.0010
H -1.8533 -0.3743 -2.5571
C -0.0120 0.2283 -0.0245
C 1.3584 -1.1488 1.3394

Rotational constants (GHz): 3.135, 1.864, 1.746

C#CC[C@H](CCC)N=O, C7H11NO:

20
C#CC[C@H](CCC)N=O C7H11NO
C -1.9200 -1.6285 -0.9876
C 0.4563 0.5508 1.2058
H 0.4212 1.8954 -0.4783
C 2.1905 0.7674 -0.5251
C -0.2099 -0.6810 0.5936
C -1.2205 -0.3673 -0.5019
H 3.7982 -0.3699 -1.6475
H -1.1984 -2.3403 -1.3893
H 1.1677 0.2078 1.9625
H 0.5743 -1.3274 0.1974
H -0.7032 -1.2286 1.3994
H -1.9620 0.3435 -0.1292
H -2.4497 -2.1175 -0.1701
H 1.5873 2.3197 0.7476
C 3.0423 0.1552 -1.1189
H -0.7169 0.1130 -1.3426
O -0.7727 2.3976 1.7256
C 1.1502 1.4759 0.2142
N -0.5921 1.2399 2.0149
H -2.6425 -1.4057 -1.7706

Rotational constants (GHz): 1.548, 1.381, 0.823